Computed enthalpies of homolysis (isolated molecules, 298.15 K, ±2 kJ/mol)

COCC(=O)OCC(C)(C)C:

| bond | radicals formed | enthalpy of homolysis (kJ/mol) |
| --- | --- | --- |
| C-O | C[O] + [CH2]C(=O)OCC(C)(C)C | 332 |
| C-O | [CH3] + CC(C)(C)COC(=O)C[O] | 355 |
| C-C | [CH2]OC + CC(C)(C)CO[C]=O | 365 |
| C-C | COCC(=O)OC[C](C)C + [CH3] | 367 |
| C-H | CO[CH]C(=O)OCC(C)(C)C + [H] | 367 |
| C-C | [CH2]OC(=O)COC + C[C](C)C | 367 |
| C-O | COCC([O])=O + [CH2]C(C)(C)C | 384 |
| C-H | [CH2]OCC(=O)OCC(C)(C)C + [H] | 407 |
| C-O | COC[C]=O + CC(C)(C)C[O] | 412 |
| C-H | COCC(=O)O[CH]C(C)(C)C + [H] | 414 |
| C-H | [CH2]C(C)(C)COC(=O)COC + [H] | 431 |

FC(F)(F)c1cc(C2CC2)on1:

| bond | radicals formed | enthalpy of homolysis (kJ/mol) |
| --- | --- | --- |
| C-H | FC(F)(F)c1cc([C]2CC2)on1 + [H] | 413 |
| C-H | FC(F)(F)c1cc(C2[CH]C2)on1 + [H] | 458 |
| C-C | F[C](F)F + [c]1cc(C2CC2)on1 | 459 |
| C-F | [F] + F[C](F)c1cc(C2CC2)on1 | 505 |
| C-H | FC(F)(F)c1[c]c(C2CC2)on1 + [H] | 512 |
| C-C | FC(F)(F)c1c[c]on1 + [CH]1CC1 | 515 |

CC(F)C=O:

| bond | radicals formed | enthalpy of homolysis (kJ/mol) |
| --- | --- | --- |
| C-C | C[CH]F + [CH]=O | 341 |
| C-C | [CH3] + O=C[CH]F | 346 |
| C-H | C[C](F)C=O + [H] | 360 |
| C-H | CC(F)[C]=O + [H] | 376 |
| C-F | C[CH]C=O + [F] | 427 |
| C-H | [CH2]C(F)C=O + [H] | 431 |

COC(C)(OC)c1ccc(N)cc1:

| bond | radicals formed | enthalpy of homolysis (kJ/mol) |
| --- | --- | --- |
| C-C | CO[C](OC)c1ccc(N)cc1 + [CH3] | 337 |
| C-O | C[O] + CO[C](C)c1ccc(N)cc1 | 338 |
| C-O | [CH3] + COC(C)([O])c1ccc(N)cc1 | 349 |
| N-H | COC(C)(OC)c1ccc([NH])cc1 + [H] | 379 |
| C-H | [CH2]OC(C)(OC)c1ccc(N)cc1 + [H] | 402 |
| C-C | CO[C](C)OC + Nc1cc[c]cc1 | 423 |
| C-H | [CH2]C(OC)(OC)c1ccc(N)cc1 + [H] | 430 |
| C-N | COC(C)(OC)c1cc[c]cc1 + [NH2] | 436 |
| C-H | COC(C)(OC)c1c[c]c(N)cc1 + [H] | 473 |
| C-H | COC(C)(OC)c1[c]cc(N)cc1 + [H] | 474 |

CCc1cccc(S)c1:

| bond | radicals formed | enthalpy of homolysis (kJ/mol) |
| --- | --- | --- |
| C-C | [CH3] + [CH2]c1cccc(S)c1 | 325 |
| S-H | CCc1cccc([S])c1 + [H] | 336 |
| C-H | C[CH]c1cccc(S)c1 + [H] | 366 |
| C-S | CCc1c[c]ccc1 + [SH] | 367 |
| C-H | [CH2]Cc1cccc(S)c1 + [H] | 426 |
| C-C | [CH2]C + Sc1c[c]ccc1 | 428 |
| C-H | CCc1c[c]cc(S)c1 + [H] | 470 |
| C-H | CCc1[c]c(S)ccc1 + [H] | 471 |
| C-H | CCc1cc[c]c(S)c1 + [H] | 473 |
| C-H | CCc1[c]ccc(S)c1 + [H] | 474 |

COc1ccc(CCN)cc1:

| bond | radicals formed | enthalpy of homolysis (kJ/mol) |
| --- | --- | --- |
| C-O | [CH3] + NCCc1ccc([O])cc1 | 267 |
| C-C | [CH2]c1ccc(OC)cc1 + [CH2]N | 295 |
| C-N | [CH2]Cc1ccc(OC)cc1 + [NH2] | 363 |
| C-H | COc1ccc([CH]CN)cc1 + [H] | 372 |
| C-H | COc1ccc(C[CH]N)cc1 + [H] | 385 |
| C-H | [CH2]Oc1ccc(CCN)cc1 + [H] | 408 |
| N-H | COc1ccc(CC[NH])cc1 + [H] | 421 |
| C-O | C[O] + NCCc1cc[c]cc1 | 425 |
| C-C | COc1cc[c]cc1 + [CH2]CN | 437 |
| C-H | COc1c[c]c(CCN)cc1 + [H] | 470 |
| C-H | COc1[c]cc(CCN)cc1 + [H] | 472 |

CC(C)(C)C1CSCS1:

| bond | radicals formed | enthalpy of homolysis (kJ/mol) |
| --- | --- | --- |
| C-C | C[C](C)C + [CH]1CSCS1 | 325 |
| C-C | [CH3] + C[C](C)C1CSCS1 | 357 |
| C-H | CC(C)(C)C1CS[CH]S1 + [H] | 363 |
| C-H | CC(C)(C)C1[CH]SCS1 + [H] | 377 |
| C-H | CC(C)(C)[C]1CSCS1 + [H] | 378 |
| C-H | [CH2]C(C)(C)C1CSCS1 + [H] | 427 |